Binding of pairs of molecules (computed, gas phase, best geometry found, against the relaxed molecules far apart, machine-learned potential, ±0.004 eV)

pair,energy gained on contact (eV)
C#CC(=O)C=O with F,0.310
N[C@@H](O)CF with Cl,0.353
CC(=O)O with CNC(C)=O,0.631
CSBCCN with C=O,0.214
C=C(C)[C@@H]1CN1 with Clc1ccccc1,0.165
OCC(Br)Br with CC(=O)O,0.448
[NH4+] with Nc1ccccc1,1.180
c1cnc[nH]1 with CCCC,0.146